Conformers, computed (isolated molecules, atoms numbered as in the SMILES, hydrogens last, from a machine-learned potential, ±0.004 eV):

C=CO[C@@H](/C=C/CCO)C(=O)O:

conformer: shape | energy above the lowest (eV)
1: C1-C2-O3-C4 -4°; C2-O3-C4-C5 78°; O3-C4-C5-C6 -144°; C5-C6-C7-C8 97°; C6-C7-C8-O9 -62°; hydrogen bond O9-H···O11 2.23 Å | 0.000
2: C1-C2-O3-C4 -3°; C2-O3-C4-C5 78°; O3-C4-C5-C6 -144°; C5-C6-C7-C8 95°; C6-C7-C8-O9 -63°; hydrogen bond O9-H···O11 2.21 Å | 0.054
3: C1-C2-O3-C4 0°; C2-O3-C4-C5 168°; O3-C4-C5-C6 131°; C5-C6-C7-C8 103°; C6-C7-C8-O9 -65° | 0.067
4: C1-C2-O3-C4 -1°; C2-O3-C4-C5 172°; O3-C4-C5-C6 -128°; C5-C6-C7-C8 121°; C6-C7-C8-O9 62° | 0.086
5: C1-C2-O3-C4 0°; C2-O3-C4-C5 173°; O3-C4-C5-C6 -129°; C5-C6-C7-C8 116°; C6-C7-C8-O9 175° | 0.096

C=CO[C@@H](/C=C\CCO)C(=O)O:

1: C1-C2-O3-C4 0°; C2-O3-C4-C5 169°; O3-C4-C5-C6 -115°; C5-C6-C7-C8 -96°; C6-C7-C8-O9 73° | 0.000
2: C1-C2-O3-C4 0°; C2-O3-C4-C5 172°; O3-C4-C5-C6 -148°; C5-C6-C7-C8 -103°; C6-C7-C8-O9 -60° | 0.047
3: C1-C2-O3-C4 163°; C2-O3-C4-C5 170°; O3-C4-C5-C6 -153°; C5-C6-C7-C8 -116°; C6-C7-C8-O9 58°; hydrogen bond O9-H···O11 2.05 Å | 0.061
4: C1-C2-O3-C4 0°; C2-O3-C4-C5 172°; O3-C4-C5-C6 -149°; C5-C6-C7-C8 91°; C6-C7-C8-O9 58° | 0.075
5: C1-C2-O3-C4 0°; C2-O3-C4-C5 171°; O3-C4-C5-C6 -148°; C5-C6-C7-C8 105°; C6-C7-C8-O9 174° | 0.079